**Computed conformers (gas phase, atoms numbered as in the SMILES, hydrogens last, from a machine-learned potential, ±0.1 kcal/mol)**

**CC[C@H]1C[C@@H](NC(C)=O)CC[C@H]1O**

conformer	shape	ΔE (kcal/mol)
1	C1-C2-C3-C4 178°; C4-C5-N6-C7 -79°; C5-N6-C7-C8 176°; C11-C12-O13-H32 -179°; C2 on C3 equatorial; N6 on C5 equatorial; O13 on C12 axial	0.00
2	C1-C2-C3-C4 68°; C4-C5-N6-C7 -79°; C5-N6-C7-C8 177°; C11-C12-O13-H32 -178°; C2 on C3 equatorial; N6 on C5 equatorial; O13 on C12 axial	0.01
3	C1-C2-C3-C4 178°; C4-C5-N6-C7 -157°; C5-N6-C7-C8 -175°; C11-C12-O13-H32 -173°; C2 on C3 equatorial; N6 on C5 equatorial; O13 on C12 axial	0.30
4	C1-C2-C3-C4 66°; C4-C5-N6-C7 -157°; C5-N6-C7-C8 -175°; C11-C12-O13-H32 -57°; C2 on C3 equatorial; N6 on C5 equatorial; O13 on C12 axial	0.32
5	C1-C2-C3-C4 65°; C4-C5-N6-C7 -80°; C5-N6-C7-C8 176°; C11-C12-O13-H32 -61°; C2 on C3 equatorial; N6 on C5 equatorial; O13 on C12 axial	0.49

**CC[C@H]1C[C@@H](NC(C)=O)CC[C@@H]1O**

conformer	shape	ΔE (kcal/mol)
1	C1-C2-C3-C4 64°; C4-C5-N6-C7 -159°; C5-N6-C7-C8 -180°; C11-C12-O13-H32 51°; C2 on C3 equatorial; N6 on C5 equatorial; O13 on C12 equatorial	0.00
2	C1-C2-C3-C4 65°; C4-C5-N6-C7 -78°; C5-N6-C7-C8 177°; C11-C12-O13-H32 54°; C2 on C3 equatorial; N6 on C5 equatorial; O13 on C12 equatorial	0.21
3	C1-C2-C3-C4 152°; C4-C5-N6-C7 -158°; C5-N6-C7-C8 178°; C11-C12-O13-H32 51°; C2 on C3 equatorial; N6 on C5 equatorial; O13 on C12 equatorial	1.23
4	C1-C2-C3-C4 60°; C4-C5-N6-C7 63°; C5-N6-C7-C8 177°; C11-C12-O13-H32 171°; C2 on C3 equatorial; N6 on C5 equatorial; O13 on C12 equatorial	1.70
5	C1-C2-C3-C4 61°; C4-C5-N6-C7 -86°; C5-N6-C7-C8 -13°; C11-C12-O13-H32 172°; C2 on C3 equatorial; N6 on C5 equatorial; O13 on C12 equatorial	2.73

**CO[C@]1(OC(F)(F)F)C[C@H](SCC2(F)CC2)CC[C@H]1CCO**

conformer	shape	ΔE (kcal/mol)
1	C1-O2-C3-O4 -63°; O2-C3-O4-C5 -73°; C3-O4-C5-F6 45°; C9-C10-S11-C12 42°; C10-S11-C12-C13 69°; O2 on C3 axial; O4 on C3 equatorial; S11 on C10 axial; C20 on C19 axial	0.00
2	C1-O2-C3-O4 67°; O2-C3-O4-C5 45°; C3-O4-C5-F6 163°; C9-C10-S11-C12 68°; C10-S11-C12-C13 60°; O2 on C3 axial; O4 on C3 equatorial; S11 on C10 axial; C20 on C19 axial	0.27
3	C1-O2-C3-O4 -71°; O2-C3-O4-C5 -47°; C3-O4-C5-F6 -50°; C9-C10-S11-C12 170°; C10-S11-C12-C13 -60°	1.06
4	C1-O2-C3-O4 69°; O2-C3-O4-C5 44°; C3-O4-C5-F6 -82°; C9-C10-S11-C12 70°; C10-S11-C12-C13 90°	2.44
5	C1-O2-C3-O4 -70°; O2-C3-O4-C5 -47°; C3-O4-C5-F6 -169°; C9-C10-S11-C12 171°; C10-S11-C12-C13 -58°	2.79